Heats of reaction, calculated (gas phase, 298.15 K, ±3 kJ/mol):

reaction	type	heat of reaction (kJ/mol)	Gibbs energy of reaction (kJ/mol)
C=CN(C)CC(N)=O + 1,3-butadiene (C=CC=C) → CN(CC(N)=O)C1CC=CCC1	Diels-Alder reaction with 1,3-butadiene	-142.9	-81.8
C=CN(C)CC(N)=O + hydrogen ([H][H]) → CCN(C)CC(N)=O	hydrogenation of the C=C bond	-106.5	-71.9
OCCC(CO)C1CC1 + methane (C) → methylcyclopropane (CC1CC1) + OCCCCO	exchange of groups with methane	17.6	7.1
OCCC(CO)C1CC1 + chlorine (ClCl) → OCCC(Cl)(CO)C1CC1 + hydrogen chloride (Cl)	chlorination of a saturated carbon	-133.8	-131.2
C#Cc1cccc(C)c1 + hydrogen ([H][H]) → C=Cc1cccc(C)c1	hydrogenation of the C#C bond to C=C	-170.3	-134.0
C#Cc1cccc(C)c1 + nitric acid (O[N+](=O)[O-]) → C#Cc1cc(C)cc([N+](=O)[O-])c1 + water (O)	nitration of the aromatic ring with nitric acid	-125.3	-119.7
O=Cc1cccc(F)c1 + hydrogen ([H][H]) → OCc1cccc(F)c1	hydrogenation of the C=O bond	-59.4	-24.8
O=Cc1cccc(F)c1 + nitric acid (O[N+](=O)[O-]) → O=Cc1cccc(F)c1[N+](=O)[O-] + water (O)	nitration of the aromatic ring with nitric acid	-79.1	-74.3
Sc1ncc(Br)cn1 + hydrogen chloride (Cl) → Sc1ncc(Cl)cn1 + hydrogen bromide (Br)	exchange of bromine for chlorine	5.5	5.6
Sc1ncc(Br)cn1 + nitric acid (O[N+](=O)[O-]) → O=[N+]([O-])c1nc(S)ncc1Br + water (O)	nitration of the aromatic ring with nitric acid	-90.9	-86.4
C#CCNC(=O)CC#C + hydrogen ([H][H]) → C#CCC(=O)NCC=C	hydrogenation of the C#C bond to C=C	-176.7	-139.0
C#CCNC(=O)CC#C + chlorine (ClCl) → C#CCNC(=O)C(Cl)C#C + hydrogen chloride (Cl)	chlorination of a saturated carbon	-92.8	-89.8